Effects of one substituent (calculated, isolated molecules, 298.15 K, ±0.5 kcal/mol)

Bond dissociation enthalpy:

substituent     molecule                      product                              bond dissociation enthalpy (kcal/mol)
fluoro          CC(=O)OC(F)CP(C)C             [CH3] + CP(C)CC(F)O[C]=O             94.1
H               CC(=O)OCCP(C)C                [CH3] + CP(C)CCO[C]=O                94.1
carboxymethyl   CC(=O)OC(CC(=O)O)CP(C)C       [CH3] + CP(C)CC(CC(=O)O)O[C]=O       94.3
formyl          CC(=O)OC(C=O)CP(C)C           [CH3] + CP(C)CC(C=O)O[C]=O           95.6
2-hydroxyethyl  CC(=O)OC(CCO)CP(C)C           [CH3] + CP(C)CC(CCO)O[C]=O           95.7
nitro           CC(=O)OC(CP(C)C)[N+](=O)[O-]  [CH3] + CP(C)CC(O[C]=O)[N+](=O)[O-]  97.7

substituent     molecule            product                   bond dissociation enthalpy (kcal/mol)
silyl           COCCC([SiH3])Br     COCC[CH][SiH3] + [Br]     67.3
2-hydroxyethyl  COCCC(Br)CCO        COCC[CH]CCO + [Br]        69.0
phenoxy         COCCC(Br)Oc1ccccc1  COCC[CH]Oc1ccccc1 + [Br]  70.1
dimethylamino   COCCC(Br)N(C)C      COCC[CH]N(C)C + [Br]      71.6
H               COCCCBr             [CH2]CCOC + [Br]          72.2
methyl          COCCC(C)Br          C[CH]CCOC + [Br]          72.4
allyl           C=CCC(Br)CCOC       C=CC[CH]CCOC + [Br]       72.7
benzyl          COCCC(Br)Cc1ccccc1  COCC[CH]Cc1ccccc1 + [Br]  72.8

Deprotonation enthalpy:

substituent      molecule                 product                  deprotonation enthalpy (kcal/mol)
carboxy          O=C(O)c1cc(Br)[nH]n1     O=C(O)c1cc(Br)[n-]n1     323.5
acetyl           CC(=O)c1cc(Br)[nH]n1     CC(=O)c1cc(Br)[n-]n1     331.1
carbamoyl        NC(=O)c1cc(Br)[nH]n1     NC(=O)c1cc(Br)[n-]n1     331.2
methoxycarbonyl  COC(=O)c1cc(Br)[nH]n1    COC(=O)c1cc(Br)[n-]n1    332.6
acetoxy          CC(=O)Oc1cc(Br)[nH]n1    CC(=O)Oc1cc(Br)[n-]n1    333.4
chloro           Clc1cc(Br)[nH]n1         Clc1cc(Br)[n-]n1         333.8
ethynyl          C#Cc1cc(Br)[nH]n1        C#Cc1cc(Br)[n-]n1        334.8
hydroxymethyl    OCc1cc(Br)[nH]n1         OCc1cc(Br)[n-]n1         335.8
acetamido        CC(=O)Nc1cc(Br)[nH]n1    CC(=O)Nc1cc(Br)[n-]n1    336.0
fluoro           Fc1cc(Br)[nH]n1          Fc1cc(Br)[n-]n1          336.3
mercapto         Sc1cc(Br)[nH]n1          Sc1cc(Br)[n-]n1          336.6
phenyl           Brc1cc(-c2ccccc2)n[nH]1  Brc1cc(-c2ccccc2)n[n-]1  336.6
methylthio       CSc1cc(Br)[nH]n1         CSc1cc(Br)[n-]n1         338.3
vinyl            C=Cc1cc(Br)[nH]n1        C=Cc1cc(Br)[n-]n1        338.7
aminomethyl      NCc1cc(Br)[nH]n1         NCc1cc(Br)[n-]n1         339.9
hydroxy          Oc1cc(Br)[nH]n1          Oc1cc(Br)[n-]n1          340.8
tert-butyl       CC(C)(C)c1cc(Br)[nH]n1   CC(C)(C)c1cc(Br)[n-]n1   341.8
ethyl            CCc1cc(Br)[nH]n1         CCc1cc(Br)[n-]n1         343.2
dimethylamino    CN(C)c1cc(Br)[nH]n1      CN(C)c1cc(Br)[n-]n1      343.7
amino            Nc1cc(Br)[nH]n1          Nc1cc(Br)[n-]n1          344.1